Relaxed molecules: calculated positions (Å); atoms in no particular order

atom x y z
H1 3.916 -3.184 -0.454
H2 2.416 1.026 1.292
H3 -1.231 -0.268 1.525
C4 2.593 -1.564 -0.165
C5 -4.948 0.829 0.278
H6 -0.785 0.092 -1.500
C7 1.263 -0.961 -0.494
F8 -6.503 2.192 -0.837
H9 2.262 -3.316 -1.282
C10 -1.325 0.100 -0.563
C11 3.315 0.436 1.287
C12 2.946 -2.757 -0.660
O13 4.731 -1.245 0.899
C14 -0.734 -0.313 0.566
H15 -4.625 2.679 -2.543
C16 -5.260 1.683 -0.764
C17 3.476 -0.766 0.665
C18 -3.061 1.482 -1.653
O19 0.511 -0.821 0.706
H20 6.377 -0.566 1.948
H21 4.797 1.581 2.539
C22 -3.666 0.298 0.343
H23 0.722 -1.606 -1.190
H24 -5.702 0.576 1.007
H25 1.390 0.023 -0.955
C26 4.552 0.719 1.944
C27 5.366 -0.329 1.676
C28 -2.696 0.625 -0.610
H29 -2.329 1.739 -2.406
H30 -3.430 -0.400 1.135
C31 -4.341 2.017 -1.739

Bonds of each atom but hydrogen, with their lengths:
C4: C7 1.497, C12 1.339, C17 1.451
C5: C16 1.383, C22 1.389, H24 1.079
C7: C4 1.497, O19 1.423, H23 1.092, H25 1.094
F8: C16 1.345
C10: H6 1.081, C14 1.340, C28 1.469
C11: H2 1.075, C17 1.363, C26 1.429
C12: H1 1.080, C4 1.339, H9 1.080
O13: C17 1.364, C27 1.359
C14: H3 1.081, C10 1.340, O19 1.352
C16: C5 1.383, F8 1.345, C31 1.381
C17: C4 1.451, C11 1.363, O13 1.364
C18: C28 1.398, H29 1.081, C31 1.390
O19: C7 1.423, C14 1.352
C22: C5 1.389, C28 1.399, H30 1.082
C26: C11 1.429, H21 1.076, C27 1.354
C27: O13 1.359, H20 1.073, C26 1.354
C28: C10 1.469, C18 1.398, C22 1.399
C31: H15 1.079, C16 1.381, C18 1.390

Double bonds: C4=C12, C10=C14
Aromatic bonds: C5:C16, C5:C22, C11:C17, C11:C26, O13:C17, O13:C27, C16:C31, C18:C28, C18:C31, C22:C28, C26:C27

C14=C10 E: O19 and C28 on opposite sides

SMILES: C=C(CO/C=C/c1ccc(F)cc1)c1ccco1

Atoms in the order of the SMILES: C12, C4, C7, O19, C14, C10, C28, C22, C5, C16, F8, C31, C18, C17, C11, C26, C27, O13

atom x y z
O1 -1.269 0.737 -1.216
S2 -3.161 -0.338 1.259
H3 -2.972 0.206 0.049
O4 0.608 -1.032 -1.131
H5 1.620 -0.321 -2.797
C6 0.855 -1.052 -2.545
H7 -0.062 -0.835 -3.087
H8 0.783 -1.084 2.848
H9 -1.534 -1.642 2.320
H10 -0.542 0.664 1.737
C11 -0.335 -0.264 1.195
P12 -0.082 0.243 -0.512
H13 0.516 2.931 0.630
H14 -1.519 -1.981 0.598
C15 0.807 2.684 -0.391
H16 1.090 -1.893 1.306
H17 1.714 3.220 -0.648
C18 0.915 -0.928 1.777
H19 0.004 2.941 -1.074
C20 -1.557 -1.178 1.333
H21 1.801 -0.314 1.625
H22 1.206 -2.050 -2.781
O23 1.116 1.286 -0.492

Bonds of each atom but hydrogen, with their lengths:
O1: P12 1.466
S2: H3 1.340, C20 1.812
O4: C6 1.436, P12 1.576
C6: O4 1.436, H5 1.088, H7 1.087, H22 1.084
C11: H10 1.094, P12 1.799, C18 1.530, C20 1.532
P12: O1 1.466, O4 1.576, C11 1.799, O23 1.589
C15: H13 1.090, H17 1.084, H19 1.085, O23 1.435
C18: H8 1.090, C11 1.530, H16 1.088, H21 1.089
C20: S2 1.812, H9 1.091, C11 1.532, H14 1.089
O23: P12 1.589, C15 1.435

Double bond: O1=P12

C11 [C@H]: H10, C18, C20 anticlockwise seen from P12

SMILES: COP(=O)(OC)[C@H](C)CS

Atoms in the order of the SMILES: C15, O23, P12, O1, O4, C6, C11, C18, C20, S2